Calculated geometry (isolated molecules, Å, at the energy minimum)

18
C4H9NO3S
C -0.1726 -0.4644 -0.6322
C 2.1344 0.2830 0.0108
H 1.1668 0.6992 -1.8007
N 0.4010 1.9890 -0.3553
H -2.6657 -1.5294 0.0356
H -2.4310 -2.1377 1.6962
H -1.0593 -0.2446 -1.2284
H -0.3505 1.9210 0.3250
O 2.5973 -0.8259 -0.0174
H 2.0690 2.0467 0.5263
O 2.6862 1.2972 0.6669
H -1.4497 -2.8131 0.3698
H 0.0687 2.5183 -1.1466
O -1.4663 0.5881 1.4129
C 0.8552 0.6595 -0.7551
C -1.9434 -1.9205 0.7495
H 0.2765 -1.4085 -0.9379
S -0.7166 -0.6579 1.0805

Structure: C[S@](=O)C[C@@H](N)C(=O)O